**Calculated enthalpies of isomers (isolated molecules, 298.15 K)**

C5H9F3N2 (±0.2 kcal/mol)

isomer,relative enthalpy (kcal/mol)
C[C@@H]1C[C@@H]1NNC(F)(F)F,1.1
C[C@@H]1C[C@H]1NNC(F)(F)F,0.0

C6H7BrO2 (±0.19 kcal/mol)

isomer,relative enthalpy (kcal/mol)
O=CCC(=O)/C=C\CBr,2.3
O=CCC(=O)/C=C/CBr,0.0

C16H21N3O2S (±0.9 kcal/mol)

isomer,relative enthalpy (kcal/mol)
C#C[C@@H]1C[C@@H]2COC[C@@H]2[C@H]1[C@H](CCc1ncsn1)NC(C)=O,32.4
CCC(=O)[C@@H]1CNC[C@@](Cc2ccc3nnsc3c2)(OC)C1,27.5
O=C(N[C@@H]1CCC[C@@H]2CCS[C@@H]2C1)c1cncc(/C=N/O)c1,26.0
Cc1cccc([C@@](C)(c2[nH]nc3c2CCCC3)S(N)(=O)=O)c1,0.0